## Electron affinities of radicals, computed (isolated molecules, 298.15 K, machine-learned potential, ±0.5 kcal/mol)

radical: anion, electron affinity (kcal/mol)
CC(=O)CC(=O)[CH]C1CC1: CC(=O)CC(=O)[CH-]C1CC1, 46.3
[CH2]C(=O)CC(=O)CC1CC1: [CH2-]C(=O)CC(=O)CC1CC1, 54.1
[CH2]C(=O)CB(O)O: [CH2-]C(=O)CB(O)O, 55.1
[CH2]C(=O)CC(N)=O: [CH2-]C(=O)CC(N)=O, 57.6
[CH2]C(=O)CC(=O)c1ccc(C(F)(F)F)cc1: [CH2-]C(=O)CC(=O)c1ccc(C(F)(F)F)cc1, 58.6
CC(=O)[CH]B(O)O: CC(=O)[CH-]B(O)O, 59.4
[CH2]C(=O)CC(=O)CS(C)(=O)=O: [CH2-]C(=O)CC(=O)CS(C)(=O)=O, 60.3
[CH2]C(=O)CC(=O)C#N: [CH2-]C(=O)CC(=O)C#N, 61.3
CC(=O)[CH]C(N)=O: CC(=O)[CH-]C(N)=O, 64.0
[CH2]S(=O)(=O)CC(=O)CC(C)=O: [CH2-]S(=O)(=O)CC(=O)CC(C)=O, 64.7
CC(=O)[CH]C(=O)CC1CC1: CC(=O)[CH-]C(=O)CC1CC1, 66.3
CC(=O)[CH]C(=O)[Si](C)(C)C: CC(=O)[CH-]C(=O)[Si](C)(C)C, 69.9
CC(=O)[CH]C(=O)S: CC(=O)[CH-]C(=O)S, 72.5
CC(=O)CC([NH])=O: CC(=O)CC([NH-])=O, 73.9
CC(=O)CC(=O)[S]: CC(=O)CC(=O)[S-], 74.7
CC(=O)[CH]C(=O)c1ccc(C(F)(F)F)cc1: CC(=O)[CH-]C(=O)c1ccc(C(F)(F)F)cc1, 77.5
CC(=O)CC(=O)[CH]S(C)(=O)=O: CC(=O)CC(=O)[CH-]S(C)(=O)=O, 78.0
CC(=O)[CH]C(=O)CS(C)(=O)=O: CC(=O)[CH-]C(=O)CS(C)(=O)=O, 78.4
CC(=O)CB([O])O: CC(=O)CB([O-])O, 78.9
CC(=O)[CH]C(=O)C#N: CC(=O)[CH-]C(=O)C#N, 85.4